## Calculated proton affinities (gas phase, 298.15 K, machine-learned potential, ±0.6 kcal/mol)

### NC(=O)c1ccc(Cc2ccccc2)cc1

ion formed: atom; proton affinity (kcal/mol)
- NC(=[OH+])c1ccc(Cc2ccccc2)cc1: O; 216.5

### NCC1CC(=O)N(Cc2ccccc2)C1

- [NH3+]CC1CC(=O)N(Cc2ccccc2)C1: N; 226.7
- NCC1CC(=[OH+])N(Cc2ccccc2)C1: O; 224.8

### COCNCC(=O)OC

- COC[NH2+]CC(=O)OC: N; 220.9
- COC(=O)CNC[OH+]C: O; 217.5

### O=C(O)CC(F)F

- OC(=[OH+])CC(F)F: O; 186.7
- O=C([OH2+])CC(F)F: O; 168.2

### CC(=O)OCCC(C)Cc1ccccc1

- CC(=[OH+])OCCC(C)Cc1ccccc1: O; 209.3
- CC(=O)[OH+]CCC(C)Cc1ccccc1: O; 190.3

### N#Cc1ccc(-c2ccon2)cc1

- N#Cc1ccc(-c2cco[nH+]2)cc1: N; 203.1
- [NH+]#Cc1ccc(-c2ccon2)cc1: N; 194.8

### CP(C)c1cc(C2CC2)[nH]n1

- C[PH+](C)c1cc(C2CC2)[nH]n1: P; 234.2
- CP(C)c1cc(C2CC2)[nH][nH+]1: N; 225.6

### CCc1cccc(OCN(C)C)c1

- CCc1cccc(OC[NH+](C)C)c1: N; 226.7